## Conformers of F[C@@H]1C[C@@H]1/C=C/OC(F)(F)F (computed, isolated molecules, atoms numbered as in the SMILES, hydrogens last, machine-learned potential, ±0.1 kcal/mol)

conformer  shape                                                  ΔE (kcal/mol)
1          C3-C4-C5-C6 -101°; C5-C6-O7-C8 -157°; C6-O7-C8-F9 61°  0.00
2          C3-C4-C5-C6 81°; C5-C6-O7-C8 174°; C6-O7-C8-F9 61°     1.08
3          C3-C4-C5-C6 -107°; C5-C6-O7-C8 1°; C6-O7-C8-F9 180°    1.24